**Computed reaction thermochemistry (gas phase, 298.15 K, ±0.7 kcal/mol)**

reaction: type; heat of reaction (kcal/mol); ΔG (kcal/mol)
CCc1cccc(C(=O)NCC(C)C)c1 + chlorine, ClCl → CCc1ccc(Cl)c(C(=O)NCC(C)C)c1 + hydrogen chloride, Cl: chlorination of the aromatic ring; -27.2; -26.2
FC(F)(F)c1c[nH]c(S)n1 + chlorine, ClCl → FC(F)(F)c1nc(S)[nH]c1Cl + hydrogen chloride, Cl: chlorination of the aromatic ring; -22.7; -22.2
NC(=O)c1ccc2cccc([N+](=O)[O-])c2c1 + chlorine, ClCl → NC(=O)c1ccc2c(Cl)ccc([N+](=O)[O-])c2c1 + hydrogen chloride, Cl: chlorination of the aromatic ring; -27.9; -27.4
NCNC(=O)CC(N)=O + chlorine, ClCl → NC(=O)CC(=O)NC(N)Cl + hydrogen chloride, Cl: chlorination of a saturated carbon; -30.4; -30.1
O=C(O)CNc1cccc(Br)c1 + methylamine, CN → CNC(=O)CNc1cccc(Br)c1 + water, O: condensation of the acid with methylamine; -8.2; -7.0
C=CC=CC(=C)O + methane, C → C=C(C)O + 1,3-butadiene, C=CC=C: exchange of groups with methane; 7.4; 5.8
CN(C)c1cccc(CO)n1 + chlorine, ClCl → CN(C)c1ccc(Cl)c(CO)n1 + hydrogen chloride, Cl: chlorination of the aromatic ring; -28.8; -28.2